**Calculated acidities (gas phase, 298.15 K, from a machine-learned potential, ±0.02 eV)**

**C#CCOCN(C)C**

ion formed: atom | deprotonation enthalpy (eV)
- [C-]#CCOCN(C)C: C | 16.177

**C#CCOCO**

- C#CCOC[O-]: O | 15.690
- [C-]#CCOCO: C | 15.870

**C#CCOCS**

- C#CCOC[S-]: S | 15.025
- [C-]#CCOCS: C | 15.952

**C#CCOCS(C)(=O)=O**

- [C-]#CCOCS(C)(=O)=O: C | 15.659
- C#CCOCS([CH2-])(=O)=O: C | 15.724
- C#CCO[CH-]S(C)(=O)=O: C | 15.819

**C#CCOCSC**

- [C-]#CCOCSC: C | 16.098

**C#CCOC[N+](=O)[O-]**

- C#CCO[CH-][N+](=O)[O-]: C | 15.339
- [C-]#CCOC[N+](=O)[O-]: C | 15.716